## Reaction energies (calculated, gas phase, 298.15 K, ±2 to 4 kJ/mol)

| reaction | heat of reaction (kJ/mol) | ΔG (kJ/mol) |
| --- | --- | --- |
| C=COCC=COC(C)=O + 1,3-butadiene (C=CC=C) ⇌ C=COCC1CC=CCC1OC(C)=O | -180.4 | -116.2 |
| C=COCC=COC(C)=O + 1,3-butadiene (C=CC=C) ⇌ CC(=O)OC=CCOC1CC=CCC1 | -157.0 | -93.3 |
| C=COCC=COC(C)=O + chlorine (ClCl) ⇌ C=COC(Cl)C=COC(C)=O + hydrogen chloride (Cl) | -126.6 | -125.8 |
| C=COCC=COC(C)=O + hydrogen bromide (Br) ⇌ C=COCC(Br)COC(C)=O | -71.4 | -24.4 |
| C=COCC=COC(C)=O + chlorine (ClCl) ⇌ C=COCC=COC(=O)CCl + hydrogen chloride (Cl) | -93.7 | -89.5 |
| C=COCC=COC(C)=O + water (O) ⇌ C=COCCC(O)OC(C)=O | -78.3 | -25.9 |
| C=COCC=COC(C)=O + methane (C) ⇌ C=COCC=COC=O + ethane (CC) | 43.8 | 42.7 |
| C=COCC=COC(C)=O + hydrogen bromide (Br) ⇌ C=COCCC(Br)OC(C)=O | -77.1 | -29.1 |
| N#CC1CCC(Cl)C1 ⇌ N#CC1CC=CC1 + hydrogen chloride (Cl) | 59.3 | 14.1 |
| N#CC1CCC(Cl)C1 + methane (C) ⇌ hydrogen cyanide (C#N) + CC1CCC(Cl)C1 | 39.0 | 37.0 |
| N#CC1CCC(Cl)C1 + water (O) ⇌ N#CC1CCC(O)C1 + hydrogen chloride (Cl) | 20.4 | 21.7 |
| N#CC1CCC(Cl)C1 + water (O) ⇌ NC(=O)C1CCC(Cl)C1 | -76.3 | -30.9 |
| N#CC1CCC(Cl)C1 + chlorine (ClCl) ⇌ N#CC1CC(Cl)CC1Cl + hydrogen chloride (Cl) | -114.8 | -112.1 |
| N#CC1CCC(Cl)C1 ⇌ N#CC1C=CCC1 + hydrogen chloride (Cl) | 62.1 | 16.7 |
| N#CC1CCC(Cl)C1 + chlorine (ClCl) ⇌ N#CC1CCC(Cl)(Cl)C1 + hydrogen chloride (Cl) | -114.8 | -111.7 |
| C=CC1CC(C(C)(C)C)OC1=O + methane (C) ⇌ ethylene (C=C) + CC1CC(C(C)(C)C)OC1=O | 16.8 | 12.4 |
| C=CC1CC(C(C)(C)C)OC1=O + hydrogen chloride (Cl) ⇌ CC(C)(C)C1CC(CCCl)C(=O)O1 | -67.4 | -21.8 |
| C=CC1CC(C(C)(C)C)OC1=O + 1,3-butadiene (C=CC=C) ⇌ CC(C)(C)C1CC(C2CC=CCC2)C(=O)O1 | -170.1 | -106.7 |
| C=CC1CC(C(C)(C)C)OC1=O + water (O) ⇌ CC(C)(C)C1CC(CCO)C(=O)O1 | -45.9 | 3.3 |
| C=CC1CC(C(C)(C)C)OC1=O + hydrogen ([H][H]) ⇌ CCC1CC(C(C)(C)C)OC1=O | -130.8 | -94.9 |
| C=CC1CC(C(C)(C)C)OC1=O + chlorine (ClCl) ⇌ C=CC1CC(Cl)(C(C)(C)C)OC1=O + hydrogen chloride (Cl) | -133.1 | -128.9 |
| C=CC1CC(C(C)(C)C)OC1=O + water (O) ⇌ CC(O)C1CC(C(C)(C)C)OC1=O | -66.7 | -17.3 |
| C=CC1CC(C(C)(C)C)OC1=O + hydrogen chloride (Cl) ⇌ CC(Cl)C1CC(C(C)(C)C)OC1=O | -75.1 | -29.5 |
| N#Cc1cc(CN)n[nH]1 + water (O) ⇌ NCc1cc(C(N)=O)[nH]n1 | -92.7 | -47.3 |
| N#Cc1cc(CN)n[nH]1 + methane (C) ⇌ hydrogen cyanide (C#N) + Cc1cc(CN)n[nH]1 | 24.5 | 19.6 |
| N#Cc1cc(CN)n[nH]1 + chlorine (ClCl) ⇌ N#Cc1cc(C(N)Cl)n[nH]1 + hydrogen chloride (Cl) | -137.7 | -133.9 |
| N#Cc1cc(CN)n[nH]1 + nitric acid (O[N+](=O)[O-]) ⇌ N#Cc1[nH]nc(CN)c1[N+](=O)[O-] + water (O) | -96.8 | -90.4 |
| N#Cc1cc(CN)n[nH]1 + chlorine (ClCl) ⇌ N#Cc1[nH]nc(CN)c1Cl + hydrogen chloride (Cl) | -103.6 | -102.2 |
| C=C(O)CCC(C)=O + hydrogen ([H][H]) ⇌ C=C(O)CCC(C)O | -51.6 | -11.3 |
| C=C(O)CCC(C)=O + hydrogen bromide (Br) ⇌ CC(=O)CCC(C)(O)Br | -72.7 | -26.4 |
| C=C(O)CCC(C)=O + water (O) ⇌ CC(=O)CCC(O)CO | -20.3 | 28.9 |
| C=C(O)CCC(C)=O + chlorine (ClCl) ⇌ C=C(O)CCC(=O)CCl + hydrogen chloride (Cl) | -99.1 | -95.8 |
| C=C(O)CCC(C)=O + hydrogen ([H][H]) ⇌ CC(=O)CCC(C)O | -100.7 | -63.2 |
| C=C(O)CCC(C)=O + 1,3-butadiene (C=CC=C) ⇌ CC(=O)CCC1(O)CC=CCC1 | -150.8 | -87.0 |
| C=C(O)CCC(C)=O + hydrogen cyanide (C#N) ⇌ C=C(O)CCC(C)(O)C#N | -40.9 | 10.8 |
| C=C(O)CCC(C)=O + methanol (CO) ⇌ C=C(O)CCC(C)(O)OC | -24.7 | 30.1 |
| C=CC=C(CC(=O)O)C(=O)C(F)(F)F + chlorine (ClCl) ⇌ C=CC=C(C(=O)C(F)(F)F)C(Cl)C(=O)O + hydrogen chloride (Cl) | -92.1 | -87.7 |
| C=CC=C(CC(=O)O)C(=O)C(F)(F)F + bromine (BrBr) ⇌ O=C(O)CC(=CC(Br)CBr)C(=O)C(F)(F)F | -97.4 | -47.2 |
| C=CC=C(CC(=O)O)C(=O)C(F)(F)F + methanol (CO) ⇌ C=CC=C(CC(=O)O)C(O)(OC)C(F)(F)F | -44.8 | 13.6 |
| C=CC=C(CC(=O)O)C(=O)C(F)(F)F + hydrogen bromide (Br) ⇌ C=CC(Br)C(CC(=O)O)C(=O)C(F)(F)F | -34.9 | 11.1 |
| C=CC=C(CC(=O)O)C(=O)C(F)(F)F + hydrogen ([H][H]) ⇌ C=CCC(CC(=O)O)C(=O)C(F)(F)F | -97.6 | -62.0 |
| C=CC=C(CC(=O)O)C(=O)C(F)(F)F + methane (C) ⇌ C=CC=C(CC(=O)O)C(C)=O + fluoroform (FC(F)F) | -15.3 | -21.0 |
| C=CC=C(CC(=O)O)C(=O)C(F)(F)F + hydrogen ([H][H]) ⇌ C=CC=C(CC(=O)O)C(O)C(F)(F)F | -90.4 | -50.8 |
| C=CC=C(CC(=O)O)C(=O)C(F)(F)F + hydroxylamine (NO) ⇌ C=CC=C(CC(=O)O)C(=NO)C(F)(F)F + water (O) | -35.8 | -28.3 |
| C=C(C=CC1CCC1)Oc1ccccc1 + bromine (BrBr) ⇌ C=C(Oc1ccccc1)C(Br)C(Br)C1CCC1 | -101.7 | -50.1 |
| C=C(C=CC1CCC1)Oc1ccccc1 + 1,3-butadiene (C=CC=C) ⇌ C1=CCC(C=CC2CCC2)(Oc2ccccc2)CC1 | -144.9 | -80.5 |
| C=C(C=CC1CCC1)Oc1ccccc1 + nitric acid (O[N+](=O)[O-]) ⇌ C=C(C=CC1CCC1)Oc1ccccc1[N+](=O)[O-] + water (O) | -108.5 | -100.6 |
| C=C(C=CC1CCC1)Oc1ccccc1 + chlorine (ClCl) ⇌ C=C(C=CC1CCC1)Oc1ccccc1Cl + hydrogen chloride (Cl) | -119.7 | -116.5 |
| C=C(C=CC1CCC1)Oc1ccccc1 + nitric acid (O[N+](=O)[O-]) ⇌ C=C(C=CC1CCC1)Oc1cccc([N+](=O)[O-])c1 + water (O) | -126.6 | -119.7 |
| C=C(C=CC1CCC1)Oc1ccccc1 + chlorine (ClCl) ⇌ C=C(C=CC1(Cl)CCC1)Oc1ccccc1 + hydrogen chloride (Cl) | -134.9 | -130.7 |
| C=C(C=CC1CCC1)Oc1ccccc1 + ethylene (C=C) ⇌ C1=C(Oc2ccccc2)CCCC1C1CCC1 | -168.5 | -109.1 |
| C=C(C=CC1CCC1)Oc1ccccc1 + methane (C) ⇌ C=CC(=C)Oc1ccccc1 + methylcyclobutane (CC1CCC1) | 22.4 | 12.8 |
| CC(C)(CN)C[N+](=O)[O-] + chlorine (ClCl) ⇌ CC(CN)(CCl)C[N+](=O)[O-] + hydrogen chloride (Cl) | -115.0 | -112.8 |
| CC(C)(CN)C[N+](=O)[O-] + 3 hydrogen ([H][H]) ⇌ CC(C)(CN)CN + 2 water (O) | -423.1 | -410.4 |
| CC(C)(CN)C[N+](=O)[O-] + methane (C) ⇌ CC(C)C[N+](=O)[O-] + ethylamine (CCN) | 26.7 | 12.8 |
| CC(C)(CN)C[N+](=O)[O-] + methane (C) ⇌ CC(C)CN + CC[N+](=O)[O-] | 29.5 | 14.8 |
| CC(C)(CN)C[N+](=O)[O-] + chlorine (ClCl) ⇌ CC(C)(CN)C(Cl)[N+](=O)[O-] + hydrogen chloride (Cl) | -102.1 | -98.7 |
| CSC=CC(C)O ⇌ C=CC=CSC + water (O) | 33.6 | -12.3 |
| CSC=CC(C)O + hydrogen chloride (Cl) ⇌ CSCC(Cl)C(C)O | -64.4 | -14.5 |
| CSC=CC(C)O + hydrogen ([H][H]) ⇌ CSCCC(C)O | -123.6 | -83.5 |
| CSC=CC(C)O + hydrogen bromide (Br) ⇌ CSCC(Br)C(C)O | -73.3 | -23.3 |
| CSC=CC(C)O + hydrogen chloride (Cl) ⇌ CSC(Cl)CC(C)O | -62.0 | -12.6 |
| CSC=CC(C)O + water (O) ⇌ CSCC(O)C(C)O | -55.8 | -4.4 |
| CSC=CC(C)O + hydrogen bromide (Br) ⇌ CSC(Br)CC(C)O | -69.4 | -22.4 |
| CSC=CC(C)O + hydrogen peroxide (OO) ⇌ CC(O)C=CS(C)=O + water (O) | -214.0 | -206.1 |
| C(#Cc1ccc[nH]1)COC1CCNCCCS1 + chlorine (ClCl) ⇌ Clc1cc[nH]c1C#CCOC1CCNCCCS1 + hydrogen chloride (Cl) | -102.7 | -100.3 |
| C(#Cc1ccc[nH]1)COC1CCNCCCS1 + chlorine (ClCl) ⇌ ClC(C#Cc1ccc[nH]1)OC1CCNCCCS1 + hydrogen chloride (Cl) | -121.1 | -119.2 |
| C(#Cc1ccc[nH]1)COC1CCNCCCS1 + methane (C) ⇌ CC#Cc1ccc[nH]1 + COC1CCNCCCS1 | 16.9 | 0.3 |
| C(#Cc1ccc[nH]1)COC1CCNCCCS1 + chlorine (ClCl) ⇌ ClC1CC(OCC#Cc2ccc[nH]2)SCCCN1 + hydrogen chloride (Cl) | -143.2 | -142.1 |
| C(#Cc1ccc[nH]1)COC1CCNCCCS1 + nitric acid (O[N+](=O)[O-]) ⇌ O=[N+]([O-])c1c[nH]c(C#CCOC2CCNCCCS2)c1 + water (O) | -118.4 | -112.5 |
| C(#Cc1ccc[nH]1)COC1CCNCCCS1 + nitric acid (O[N+](=O)[O-]) ⇌ O=[N+]([O-])c1ccc(C#CCOC2CCNCCCS2)[nH]1 + water (O) | -124.6 | -116.3 |
| C(#Cc1ccc[nH]1)COC1CCNCCCS1 + hydrogen peroxide (OO) ⇌ O=S1CCCNCCC1OCC#Cc1ccc[nH]1 + water (O) | -217.8 | -207.5 |
| C(#Cc1ccc[nH]1)COC1CCNCCCS1 + methane (C) ⇌ C#Cc1ccc[nH]1 + CCOC1CCNCCCS1 | 27.5 | 16.2 |
| CC(=O)OC1CCCC1C(F)(F)F + methane (C) ⇌ ethane (CC) + O=COC1CCCC1C(F)(F)F | 42.3 | 41.2 |
| CC(=O)OC1CCCC1C(F)(F)F + chlorine (ClCl) ⇌ CC(=O)OC1CC(Cl)CC1C(F)(F)F + hydrogen chloride (Cl) | -126.9 | -123.7 |
| CC(=O)OC1CCCC1C(F)(F)F + chlorine (ClCl) ⇌ CC(=O)OC1(Cl)CCCC1C(F)(F)F + hydrogen chloride (Cl) | -109.9 | -103.8 |
| CC(=O)OC1CCCC1C(F)(F)F + water (O) ⇌ acetic acid (CC(=O)O) + OC1CCCC1C(F)(F)F | 14.4 | 7.9 |
| C#CCC(O)(O)C[SiH3] + chlorine (ClCl) ⇌ C#CC(Cl)C(O)(O)C[SiH3] + hydrogen chloride (Cl) | -104.5 | -103.1 |
| C#CCC(O)(O)C[SiH3] ⇌ C#CC=C(O)C[SiH3] + water (O) | 39.2 | -10.9 |
| C#CCC(O)(O)C[SiH3] + methane (C) ⇌ propyne (C#CC) + CC(O)(O)C[SiH3] | 8.2 | 2.9 |
| C#CCC(O)(O)C[SiH3] ⇌ C#CCC(O)=C[SiH3] + water (O) | 60.2 | 10.4 |
| C#CCC(O)(O)C[SiH3] + chlorine (ClCl) ⇌ C#CCC(O)(O)C([SiH3])Cl + hydrogen chloride (Cl) | -110.6 | -107.6 |
| C#CCC(O)(O)C[SiH3] + hydrogen ([H][H]) ⇌ C=CCC(O)(O)C[SiH3] | -171.9 | -134.5 |
| C#CCC(O)(O)C[SiH3] + methane (C) ⇌ C#CCC(O)O + CC[SiH3] | 37.3 | 25.9 |